Tautomeric equilibria, computed (gas phase, 298.15 K, machine-learned potential, ±2 kJ/mol)

tautomer A: tautomer B | ΔH (A to B) (kJ/mol) | ΔG (A to B) (kJ/mol)
- CC(C)CC(CN)C(=O)NCC(C)(C)C: CC(C)CC(CN)=C(O)NCC(C)(C)C | 99 | 99
- CC(C)CC(CN)C(=O)NCC(C)(C)C: CC(C)CC(CN)C(O)=NCC(C)(C)C | 68 | 65
- CC(CBr)[N+](=O)[O-]: CC(CBr)=[N+]([O-])O | 42 | 40
- COc1nc(C(C)(C)C)c[nH]1: COc1ncc(C(C)(C)C)[nH]1 | 6 | 5